Calculated reaction thermochemistry (gas phase, 298.15 K, from a machine-learned potential, ±0.7 kcal/mol)

| reaction | reaction enthalpy (kcal/mol) | ΔG (kcal/mol) | log10 K |
| --- | --- | --- | --- |
| CP(C)CC(CC(O)O)B(O)O ⇌ CP(C)CC(CC=O)B(O)O + water (O) | 3.5 | -8.0 | 5.8 |
| CP(C)CC(CC(=O)O)B(O)O + water (O) ⇌ CP(C)CC(CC=O)B(O)O + hydrogen peroxide (OO) | 88.7 | 87.4 | -64.0 |
| CP(C)CC(CC=NO)B(O)O + water (O) ⇌ CP(C)CC(CC=O)B(O)O + hydroxylamine (NO) | 8.3 | 7.2 | -5.3 |
| CP(C)CC(CCO)B(O)O ⇌ CP(C)CC(CC=O)B(O)O + hydrogen ([H][H]) | 13.7 | 5.0 | -3.7 |
| formaldehyde (C=O) + CCC(CP(C)C)B(O)O ⇌ CP(C)CC(CC=O)B(O)O + methane (C) | -13.9 | -12.8 | 9.4 |
| CN=CCC(CP(C)C)B(O)O + water (O) ⇌ CP(C)CC(CC=O)B(O)O + methylamine (CN) | 4.9 | 3.1 | -2.3 |
| COC(O)CC(CP(C)C)B(O)O ⇌ CP(C)CC(CC=O)B(O)O + methanol (CO) | 11.8 | -1.7 | 1.2 |
| CP(C)CC(Cl)(CC=O)B(O)O + hydrogen chloride (Cl) ⇌ CP(C)CC(CC=O)B(O)O + chlorine (ClCl) | 27.9 | 27.7 | -20.3 |
| CN=CCC(CB(O)O)S(C)(=O)=O + water (O) ⇌ CS(=O)(=O)C(CC=O)CB(O)O + methylamine (CN) | 8.0 | 6.1 | -4.5 |
| CS(=O)(=O)C(CB(O)O)CC(O)O ⇌ CS(=O)(=O)C(CC=O)CB(O)O + water (O) | 7.7 | -3.7 | 2.7 |
| CS(=O)(=O)C(CB(O)O)CC(O)C#N ⇌ CS(=O)(=O)C(CC=O)CB(O)O + hydrogen cyanide (C#N) | 12.6 | 1.4 | -1.1 |
| CS(=O)(=O)C(CB(O)O)CC(=O)O + water (O) ⇌ CS(=O)(=O)C(CC=O)CB(O)O + hydrogen peroxide (OO) | 85.6 | 83.9 | -61.5 |
| CS(=O)(=O)C(CC=O)C(Cl)B(O)O + hydrogen chloride (Cl) ⇌ CS(=O)(=O)C(CC=O)CB(O)O + chlorine (ClCl) | 22.6 | 22.8 | -16.7 |
| CS(=O)(=O)C(CCO)CB(O)O ⇌ CS(=O)(=O)C(CC=O)CB(O)O + hydrogen ([H][H]) | 14.9 | 6.6 | -4.8 |
| CC(CB(O)O)S(C)(=O)=O + acetaldehyde (CC=O) ⇌ CS(=O)(=O)C(CC=O)CB(O)O + methane (C) | -4.3 | -1.7 | 1.2 |
| propanal (CCC=O) + CS(=O)(=O)CCB(O)O ⇌ CS(=O)(=O)C(CC=O)CB(O)O + methane (C) | -3.5 | -0.7 | 0.5 |
| CS(=O)(=O)C(Cl)(CC=O)COc1ccccc1 + hydrogen chloride (Cl) ⇌ CS(=O)(=O)C(CC=O)COc1ccccc1 + chlorine (ClCl) | 22.4 | 22.0 | -16.2 |
| CS(=O)(=O)C(CCO)COc1ccccc1 ⇌ CS(=O)(=O)C(CC=O)COc1ccccc1 + hydrogen ([H][H]) | 16.2 | 7.9 | -5.8 |
| CS(=O)(=O)C(CC=O)COc1ccccc1[N+](=O)[O-] + water (O) ⇌ CS(=O)(=O)C(CC=O)COc1ccccc1 + nitric acid (O[N+](=O)[O-]) | 24.4 | 22.8 | -16.7 |
| CS(=O)(=O)C(CC=O)COc1ccc(Cl)cc1 + hydrogen chloride (Cl) ⇌ CS(=O)(=O)C(CC=O)COc1ccccc1 + chlorine (ClCl) | 26.7 | 26.9 | -19.7 |
| CN=CCC(COc1ccccc1)S(C)(=O)=O + water (O) ⇌ CS(=O)(=O)C(CC=O)COc1ccccc1 + methylamine (CN) | 3.4 | 2.3 | -1.7 |
| CS(=O)(=O)C(CC=O)COc1ccc([N+](=O)[O-])cc1 + water (O) ⇌ CS(=O)(=O)C(CC=O)COc1ccccc1 + nitric acid (O[N+](=O)[O-]) | 29.8 | 28.6 | -20.9 |
| COC(O)CC(COc1ccccc1)S(C)(=O)=O ⇌ CS(=O)(=O)C(CC=O)COc1ccccc1 + methanol (CO) | 12.4 | -0.8 | 0.6 |
| O=CCC(COc1ccccc1)S(=O)(=O)CCl + hydrogen chloride (Cl) ⇌ CS(=O)(=O)C(CC=O)COc1ccccc1 + chlorine (ClCl) | 22.1 | 21.6 | -15.8 |
| formaldehyde (C=O) + CCC(CN)S(C)(=O)=O ⇌ CS(=O)(=O)C(CN)CC=O + methane (C) | -11.6 | -10.5 | 7.7 |
| COC(O)CC(CN)S(C)(=O)=O ⇌ CS(=O)(=O)C(CN)CC=O + methanol (CO) | 12.8 | -0.7 | 0.5 |
| CS(=O)(=O)C(CN)CC(=O)O + water (O) ⇌ CS(=O)(=O)C(CN)CC=O + hydrogen peroxide (OO) | 87.4 | 85.8 | -62.9 |
| CS(=O)(=O)C(CN)CC(O)O ⇌ CS(=O)(=O)C(CN)CC=O + water (O) | 8.4 | -4.2 | 3.1 |
| CS(=O)(=O)C(CC=O)C(N)Cl + hydrogen chloride (Cl) ⇌ CS(=O)(=O)C(CN)CC=O + chlorine (ClCl) | 31.5 | 30.5 | -22.4 |
| CS(=O)(=O)C(CN)CC(O)C#N ⇌ CS(=O)(=O)C(CN)CC=O + hydrogen cyanide (C#N) | 11.5 | 0.2 | -0.1 |
| CS(=O)(=O)C(CN)CC=NO + water (O) ⇌ CS(=O)(=O)C(CN)CC=O + hydroxylamine (NO) | 11.8 | 10.2 | -7.5 |
| CC(CN)S(C)(=O)=O + acetaldehyde (CC=O) ⇌ CS(=O)(=O)C(CN)CC=O + methane (C) | -2.8 | -0.6 | 0.4 |
| CS(=O)(=O)CC(CC=O)c1ccccc1[N+](=O)[O-] + water (O) ⇌ CS(=O)(=O)CC(CC=O)c1ccccc1 + nitric acid (O[N+](=O)[O-]) | 26.1 | 24.4 | -17.9 |
| CS(=O)(=O)CC(CC(O)O)c1ccccc1 ⇌ CS(=O)(=O)CC(CC=O)c1ccccc1 + water (O) | 6.7 | -5.2 | 3.8 |
| CS(=O)(=O)CC(CC=O)c1cccc([N+](=O)[O-])c1 + water (O) ⇌ CS(=O)(=O)CC(CC=O)c1ccccc1 + nitric acid (O[N+](=O)[O-]) | 29.5 | 28.4 | -20.8 |
| CS(=O)(=O)CC(CC=O)c1ccc(Cl)cc1 + hydrogen chloride (Cl) ⇌ CS(=O)(=O)CC(CC=O)c1ccccc1 + chlorine (ClCl) | 29.0 | 28.3 | -20.8 |
| CN=CCC(CS(C)(=O)=O)c1ccccc1 + water (O) ⇌ CS(=O)(=O)CC(CC=O)c1ccccc1 + methylamine (CN) | 5.4 | 4.6 | -3.3 |
| CS(=O)(=O)CC(CC=NO)c1ccccc1 + water (O) ⇌ CS(=O)(=O)CC(CC=O)c1ccccc1 + hydroxylamine (NO) | 13.1 | 12.2 | -9.0 |
| CS(=O)(=O)CCCC=O + toluene (Cc1ccccc1) ⇌ CS(=O)(=O)CC(CC=O)c1ccccc1 + methane (C) | -3.2 | 0.6 | -0.4 |
| O=CCC(CS(=O)(=O)CCl)c1ccccc1 + hydrogen chloride (Cl) ⇌ CS(=O)(=O)CC(CC=O)c1ccccc1 + chlorine (ClCl) | 23.7 | 23.0 | -16.8 |
| CS(=O)(=O)CC(CN)CC(O)C#N ⇌ CS(=O)(=O)CC(CN)CC=O + hydrogen cyanide (C#N) | 17.4 | 5.1 | -3.8 |
| CS(=O)(=O)CC(CN)CC=NO + water (O) ⇌ CS(=O)(=O)CC(CN)CC=O + hydroxylamine (NO) | 12.4 | 11.5 | -8.4 |
| COC(O)CC(CN)CS(C)(=O)=O ⇌ CS(=O)(=O)CC(CN)CC=O + methanol (CO) | 11.2 | -2.2 | 1.6 |
| CS(=O)(=O)CC(CN)C(Cl)C=O + hydrogen chloride (Cl) ⇌ CS(=O)(=O)CC(CN)CC=O + chlorine (ClCl) | 28.3 | 27.6 | -20.2 |
| CC(CC=O)CS(C)(=O)=O + methylamine (CN) ⇌ CS(=O)(=O)CC(CN)CC=O + methane (C) | -5.2 | -3.3 | 2.4 |
| CS(=O)(=O)CC(CN)CC(O)O ⇌ CS(=O)(=O)CC(CN)CC=O + water (O) | 7.0 | -5.0 | 3.7 |
| CS(=O)(=O)C(Cl)C(CN)CC=O + hydrogen chloride (Cl) ⇌ CS(=O)(=O)CC(CN)CC=O + chlorine (ClCl) | 25.8 | 25.5 | -18.7 |
| CCS(C)(=O)=O + NCCCC=O ⇌ CS(=O)(=O)CC(CN)CC=O + methane (C) | -4.7 | -1.1 | 0.8 |
| formaldehyde (C=O) + CCC(O)CS(C)(=O)=O ⇌ CS(=O)(=O)CC(O)CC=O + methane (C) | -11.4 | -9.9 | 7.3 |
| CS(=O)(=O)CC(O)CCO ⇌ CS(=O)(=O)CC(O)CC=O + hydrogen ([H][H]) | 17.0 | 8.4 | -6.2 |
| CS(=O)(=O)C=CCC=O + water (O) ⇌ CS(=O)(=O)CC(O)CC=O | -16.5 | -4.3 | 3.1 |
| CS(=O)(=O)CC=CC=O + water (O) ⇌ CS(=O)(=O)CC(O)CC=O | -11.4 | 0.8 | -0.6 |
| CC(O)CS(C)(=O)=O + acetaldehyde (CC=O) ⇌ CS(=O)(=O)CC(O)CC=O + methane (C) | -3.2 | -0.7 | 0.5 |
| CN=CCC(O)CS(C)(=O)=O + water (O) ⇌ CS(=O)(=O)CC(O)CC=O + methylamine (CN) | 6.5 | 5.1 | -3.8 |
| COC(O)CC(O)CS(C)(=O)=O ⇌ CS(=O)(=O)CC(O)CC=O + methanol (CO) | 13.0 | -0.3 | 0.2 |
| CS(=O)(=O)CC(O)CC(O)O ⇌ CS(=O)(=O)CC(O)CC=O + water (O) | 6.4 | -5.8 | 4.3 |
| CS(=O)(=O)CCCCO ⇌ CS(=O)(=O)CCCC=O + hydrogen ([H][H]) | 17.7 | 8.1 | -5.9 |
| O=CCCCS(=O)(=O)CCl + hydrogen chloride (Cl) ⇌ CS(=O)(=O)CCCC=O + chlorine (ClCl) | 23.3 | 22.3 | -16.3 |
| COC(O)CCCS(C)(=O)=O ⇌ CS(=O)(=O)CCCC=O + methanol (CO) | 12.0 | -1.7 | 1.3 |
| CS(=O)(=O)CCCC(O)C#N ⇌ CS(=O)(=O)CCCC=O + hydrogen cyanide (C#N) | 12.7 | 0.8 | -0.6 |
| CCCC=O + dimethyl sulfone (CS(C)(=O)=O) ⇌ CS(=O)(=O)CCCC=O + methane (C) | -4.3 | -1.8 | 1.4 |
| CS(=O)(=O)CCCC(=O)O + water (O) ⇌ CS(=O)(=O)CCCC=O + hydrogen peroxide (OO) | 88.5 | 87.1 | -63.8 |
| CS(=O)(=O)CCCC=NO + water (O) ⇌ CS(=O)(=O)CCCC=O + hydroxylamine (NO) | 11.6 | 10.0 | -7.3 |
| CS(=O)(=O)CCC(Cl)C=O + hydrogen chloride (Cl) ⇌ CS(=O)(=O)CCCC=O + chlorine (ClCl) | 27.3 | 26.7 | -19.6 |
| propanal (CCC=O) + CS(=O)CCCC(=O)O ⇌ CS(=O)C(CC=O)CCC(=O)O + methane (C) | -2.7 | -0.7 | 0.5 |
| CS(=O)C(CCC(=O)O)CC(O)C#N ⇌ CS(=O)C(CC=O)CCC(=O)O + hydrogen cyanide (C#N) | 14.3 | 2.0 | -1.5 |
| CS(=O)C(CC=NO)CCC(=O)O + water (O) ⇌ CS(=O)C(CC=O)CCC(=O)O + hydroxylamine (NO) | 12.1 | 9.7 | -7.1 |
| COC(=O)CCC(CC=O)S(C)=O + water (O) ⇌ CS(=O)C(CC=O)CCC(=O)O + methanol (CO) | 3.7 | 2.4 | -1.8 |
| COC(O)CC(CCC(=O)O)S(C)=O ⇌ CS(=O)C(CC=O)CCC(=O)O + methanol (CO) | 12.1 | -1.0 | 0.7 |
| CS(=O)C(CCC(=O)O)C(Cl)C=O + hydrogen chloride (Cl) ⇌ CS(=O)C(CC=O)CCC(=O)O + chlorine (ClCl) | 26.3 | 25.7 | -18.8 |
| CS(=O)C(CCC(=O)O)CC(=O)O + water (O) ⇌ CS(=O)C(CC=O)CCC(=O)O + hydrogen peroxide (OO) | 89.7 | 87.7 | -64.3 |
| CNC(=O)CCC(CC=O)S(C)=O + water (O) ⇌ CS(=O)C(CC=O)CCC(=O)O + methylamine (CN) | 6.5 | 5.7 | -4.2 |
| CSC(CC=O)C(Cl)C(F)(F)F + hydrogen chloride (Cl) ⇌ CSC(CC=O)CC(F)(F)F + chlorine (ClCl) | 24.7 | 24.2 | -17.7 |
| CSC(CC(=O)O)CC(F)(F)F + water (O) ⇌ CSC(CC=O)CC(F)(F)F + hydrogen peroxide (OO) | 88.9 | 87.9 | -64.4 |
| CSC(CCO)CC(F)(F)F ⇌ CSC(CC=O)CC(F)(F)F + hydrogen ([H][H]) | 17.9 | 8.7 | -6.4 |
| CCC(F)(F)F + CSCCC=O ⇌ CSC(CC=O)CC(F)(F)F + methane (C) | -1.4 | 1.8 | -1.4 |
| CS(=O)C(CC=O)CC(F)(F)F + water (O) ⇌ CSC(CC=O)CC(F)(F)F + hydrogen peroxide (OO) | 53.3 | 51.7 | -37.9 |
| CSC(CC=NO)CC(F)(F)F + water (O) ⇌ CSC(CC=O)CC(F)(F)F + hydroxylamine (NO) | 13.0 | 11.9 | -8.7 |
| COC(O)CC(CC(F)(F)F)SC ⇌ CSC(CC=O)CC(F)(F)F + methanol (CO) | 13.6 | 0.4 | -0.3 |
| O=CCC(CC(F)(F)F)SCCl + hydrogen chloride (Cl) ⇌ CSC(CC=O)CC(F)(F)F + chlorine (ClCl) | 27.9 | 27.1 | -19.9 |
| CSCC(C)CC(O)C#N ⇌ CSCC(C)CC=O + hydrogen cyanide (C#N) | 14.3 | 1.9 | -1.4 |
| CSCC(C)CCO ⇌ CSCC(C)CC=O + hydrogen ([H][H]) | 16.5 | 7.0 | -5.2 |
| COC(O)CC(C)CSC ⇌ CSCC(C)CC=O + methanol (CO) | 9.9 | -2.6 | 1.9 |
| CSCC(C)CC(O)O ⇌ CSCC(C)CC=O + water (O) | 6.6 | -5.5 | 4.0 |
| CSCC(C)CC(=O)O + water (O) ⇌ CSCC(C)CC=O + hydrogen peroxide (OO) | 88.9 | 86.7 | -63.6 |
| CSCC(CCl)CC=O + hydrogen chloride (Cl) ⇌ CSCC(C)CC=O + chlorine (ClCl) | 29.1 | 28.3 | -20.8 |
| CC(CC=O)CS(C)=O + water (O) ⇌ CSCC(C)CC=O + hydrogen peroxide (OO) | 52.2 | 50.3 | -36.9 |
| CN=CCC(C)CSC + water (O) ⇌ CSCC(C)CC=O + methylamine (CN) | 4.1 | 3.1 | -2.2 |
| COC(O)CC(CSC)C(F)(F)F ⇌ CSCC(CC=O)C(F)(F)F + methanol (CO) | 11.2 | -2.0 | 1.5 |
| CSCC(CC(O)C#N)C(F)(F)F ⇌ CSCC(CC=O)C(F)(F)F + hydrogen cyanide (C#N) | 12.7 | 1.1 | -0.8 |
| CSCC(CC=NO)C(F)(F)F + water (O) ⇌ CSCC(CC=O)C(F)(F)F + hydroxylamine (NO) | 11.3 | 9.7 | -7.1 |
| CCSC + O=CCCC(F)(F)F ⇌ CSCC(CC=O)C(F)(F)F + methane (C) | -4.1 | -0.6 | 0.4 |
| CSCC(Cl)(CC=O)C(F)(F)F + hydrogen chloride (Cl) ⇌ CSCC(CC=O)C(F)(F)F + chlorine (ClCl) | 23.3 | 22.1 | -16.2 |
| CSCC(CCO)C(F)(F)F ⇌ CSCC(CC=O)C(F)(F)F + hydrogen ([H][H]) | 16.5 | 7.8 | -5.7 |
| CSC(Cl)C(CC=O)C(F)(F)F + hydrogen chloride (Cl) ⇌ CSCC(CC=O)C(F)(F)F + chlorine (ClCl) | 24.8 | 24.7 | -18.1 |
| formaldehyde (C=O) + CCC(CSC)C(F)(F)F ⇌ CSCC(CC=O)C(F)(F)F + methane (C) | -12.7 | -10.8 | 7.9 |